Computed geometry (isolated molecules, Å, at the energy minimum):

28
C12H13NOSi
C 0.397 -1.536 1.524
H 0.311 3.300 0.302
H 1.209 -1.016 2.013
C -0.191 0.573 0.254
Si 0.269 3.278 -2.596
C -1.466 -1.566 0.007
H 2.055 3.089 0.258
C 0.978 2.057 -1.355
C 0.927 1.339 0.957
H 1.071 4.517 -2.545
H -2.512 -3.432 -0.160
H 0.286 2.726 -3.960
H -1.116 3.590 -2.189
N -1.310 -6.044 1.808
C -0.877 -3.555 1.226
C -1.117 -4.932 1.548
H -1.129 1.120 0.422
C -0.414 -0.868 0.609
H 1.846 0.750 0.936
O -0.265 0.131 -2.152
H -2.098 -1.063 -0.709
H 0.696 1.573 1.994
C 0.173 -2.871 1.835
H 1.949 1.722 -1.733
C 1.108 2.584 0.083
H 0.803 -3.381 2.549
C 0.117 0.813 -1.235
C -1.699 -2.897 0.308
SMILES: N#Cc1ccc([C@H]2CC[C@H]([SiH3])C2=O)cc1

28
C12H13NOSi
H -2.341 2.945 0.117
C -0.627 1.702 0.672
H 3.955 0.077 -0.414
C 0.875 -1.873 0.859
H -0.849 -0.024 1.912
C -2.131 1.971 0.557
H -2.589 1.956 1.548
O -1.864 -1.501 -0.290
C 1.889 0.194 0.168
H 0.013 -2.421 1.208
H 2.142 -3.604 0.808
H -3.062 -0.039 -2.892
C -0.542 0.192 0.881
H 1.839 1.259 -0.006
C 4.419 -2.522 -0.064
H -3.490 2.294 -2.405
C 3.180 -1.837 0.167
C 3.089 -0.465 -0.063
N 5.421 -3.072 -0.247
H -1.230 1.491 -2.541
H -0.142 1.974 -0.267
C 0.769 -0.497 0.627
Si -2.608 1.140 -2.140
H -3.671 0.491 -0.052
H -0.154 2.268 1.472
C -1.713 -0.351 0.039
C 2.066 -2.541 0.630
C -2.648 0.793 -0.284
SMILES: N#Cc1ccc([C@H]2CC[C@@H]([SiH3])C2=O)cc1

28
C10H15NO2
C 0.326 0.354 2.618
C 0.767 -0.624 -0.479
H 2.136 -3.653 -2.423
H 1.397 -0.074 -2.406
O 0.068 -2.622 -3.349
O 1.698 -1.068 0.154
C -0.061 1.012 1.275
H 2.439 -2.348 -1.324
H 0.202 2.316 3.582
H 1.383 0.227 2.833
H -2.125 1.138 1.971
C -0.412 0.144 0.091
C -1.211 1.732 2.017
H -2.032 1.133 -1.005
C -0.988 0.858 -1.133
H -1.440 2.758 1.738
H -1.506 -0.933 -2.247
H -0.176 -0.607 2.731
H -0.422 1.777 -1.312
H -1.034 1.215 4.216
H 0.703 1.737 0.984
C 0.846 -2.111 -2.568
N 2.007 -2.690 -2.169
C -0.450 1.479 3.337
H -0.832 0.325 -3.265
H -1.128 -0.625 0.412
C 0.611 -0.719 -1.999
C -0.767 -0.133 -2.281
SMILES: NC(=O)[C@H]1CC[C@H](C2CCC2)C1=O

22
C7H11NO3
H 2.386 0.475 1.873
C 0.366 -0.808 0.993
C 1.848 -1.145 0.991
H -0.020 -0.942 2.010
H 0.250 2.768 -0.841
H 0.016 -1.672 -0.954
N -0.191 2.420 -1.677
H -1.802 1.504 0.222
O 0.843 1.575 0.897
H -2.282 -0.887 -1.102
C -0.510 -1.571 -0.001
C 0.116 0.641 0.624
H -2.408 -0.773 0.662
H 2.264 -0.923 0.001
O 2.553 -0.464 2.006
C -1.735 -0.668 -0.190
H 0.161 2.719 -2.569
C -0.809 1.214 -1.635
C -1.155 0.742 -0.214
H 1.983 -2.210 1.175
H -0.767 -2.568 0.348
O -1.107 0.572 -2.620
SMILES: NC(=O)[C@H]1CC[C@@H](CO)C1=O

28
C12H12ClNO2
C -0.465 0.130 -0.470
H 3.557 2.299 0.468
C -0.621 -2.203 0.363
H -2.368 -3.285 2.992
H 2.133 0.290 0.320
H -0.418 -3.045 -1.643
H -1.873 -2.105 -1.374
N -1.617 -2.875 2.466
C 0.682 3.751 -0.588
C -0.095 -0.872 -1.571
C 1.721 1.255 0.054
C -1.686 -2.990 1.117
C 2.530 2.378 0.145
H -1.508 0.432 -0.623
C 2.000 3.621 -0.179
C 0.391 1.356 -0.356
C -0.808 -2.159 -1.149
O -2.489 -3.692 0.536
H -0.387 -0.524 -2.559
O -0.418 -0.344 1.924
C -0.115 2.614 -0.672
Cl 3.001 5.028 -0.062
H 0.988 -1.017 -1.576
H 0.286 4.726 -0.832
C -0.497 -0.739 0.785
H -1.123 -2.087 2.854
H -1.145 2.713 -0.987
H 0.345 -2.654 0.618
SMILES: NC(=O)[C@H]1CC[C@H](c2ccc(Cl)cc2)C1=O

16
C5H8BrNO
H 0.233 -1.747 -0.902
H 0.723 1.244 -1.259
H -1.364 -1.255 0.777
C 1.060 0.252 -0.950
C -0.128 -0.720 -0.957
H 2.041 1.195 0.817
C 1.453 0.337 0.512
H -2.257 1.032 0.919
H 1.879 -0.056 -1.593
N -1.864 0.707 0.044
C 0.127 0.233 1.251
H -2.628 0.367 -0.525
H -0.739 -0.619 -1.851
O -0.102 0.642 2.359
Br 2.482 -1.238 1.052
C -0.916 -0.375 0.307
SMILES: N[C@H]1CC[C@H](Br)C1=O